Conformers of CC(=O)O[C@@](O)(C#N)CC(N)=O, calculated (gas phase, atoms numbered as in the SMILES, hydrogens last, machine-learned potential, ±0.4 kJ/mol)

conformer: shape, energy above the lowest (kJ/mol)
- 1: C1-C2-O4-C5 -176°; C2-O4-C5-O6 -56°; O4-C5-O6-H16 62°; O4-C5-C9-C10 54°; C5-C9-C10-N11 54°; hydrogen bond O6-H···O3 1.97 Å; hydrogen bond N11-H···O6 2.10 Å, 0.00
- 2: C1-C2-O4-C5 -178°; C2-O4-C5-O6 -58°; O4-C5-O6-H16 64°; O4-C5-C9-C10 173°; C5-C9-C10-N11 64°; hydrogen bond O6-H···O3 2.03 Å, 6.96
- 3: C1-C2-O4-C5 176°; C2-O4-C5-O6 -173°; O4-C5-O6-H16 -157°; O4-C5-C9-C10 173°; C5-C9-C10-N11 136°; hydrogen bond O6-H···O12 1.81 Å, 7.11
- 4: C1-C2-O4-C5 -174°; C2-O4-C5-O6 -60°; O4-C5-O6-H16 66°; O4-C5-C9-C10 -58°; C5-C9-C10-N11 164°; hydrogen bond O6-H···O3 2.04 Å, 10.07
- 5: C1-C2-O4-C5 -174°; C2-O4-C5-O6 -60°; O4-C5-O6-H16 66°; O4-C5-C9-C10 -56°; C5-C9-C10-N11 159°; hydrogen bond O6-H···O3 2.03 Å, 10.11